**Reaction enthalpies from bond strengths (calculated, gas phase, 298.15 K, bond dissociation enthalpies in kJ/mol, from a machine-learned potential, ±3 kJ/mol)**

Nc1ccc(COC=C[N+](=O)[O-])cc1 + ClCl -> Nc1ccc(COC=C[N+](=O)[O-])c(Cl)c1 + Cl: ΔH -122.6 kJ/mol
  broken: C-H in Nc1ccc(COC=C[N+](=O)[O-])cc1 471.2, Cl-Cl in ClCl 242.0
  formed: C-Cl in Nc1ccc(COC=C[N+](=O)[O-])c(Cl)c1 404.7, H-Cl in Cl 431.1